Bonds broken and formed, calculated (gas phase, 298.15 K, bond dissociation enthalpies in kcal/mol, from a machine-learned potential, ±0.5 kcal/mol):

ethylbenzene, CCc1ccccc1 + hydrogen peroxide, OO → CCc1cccc(O)c1 + water, O
Broken: C-H in ethylbenzene, CCc1ccccc1 112.4, O-O in hydrogen peroxide, OO 50.1
Formed: C-O in CCc1cccc(O)c1 111.3, H-O in water, O 118.6
ΔH = 162.5 - 229.9 = -67.4 kcal/mol

CCc1ccncc1 + hydrogen peroxide, OO → Oc1ccncc1 + ethanol, CCO
Broken: C-C in CCc1ccncc1 102.2, O-O in hydrogen peroxide, OO 50.1
Formed: C-O in Oc1ccncc1 112.4, C-O in ethanol, CCO 93.9
ΔH = 152.3 - 206.3 = -54.0 kcal/mol